Bonds broken and formed, calculated (gas phase, 298.15 K, bond dissociation enthalpies in kcal/mol, ±0.5 kcal/mol)

C#CC[SiH2]CSC + N (ammonia) -> CSCN + C#CC[SiH3]: ΔH 16.5 kcal/mol
  broken: C-Si in C#CC[SiH2]CSC 81.6, N-H in N (ammonia) 107.2
  formed: C-N in CSCN 79.5, Si-H in C#CC[SiH3] 92.8

C#C[SiH2]CO + C (methane) -> C[SiH2]CO + C#C (acetylene): ΔH 10.1 kcal/mol
  broken: Si-C in C#C[SiH2]CO 129.6, C-H in C (methane) 104.7
  formed: Si-C in C[SiH2]CO 91.0, C-H in C#C (acetylene) 133.2

C#C[SiH2]Cc1ccncc1 + [H][H] (hydrogen) -> C#C[SiH2]C + c1ccncc1 (pyridine): ΔH -7.7 kcal/mol
  broken: C-C in C#C[SiH2]Cc1ccncc1 102.0, H-H in [H][H] (hydrogen) 104.1
  formed: C-H in C#C[SiH2]C 101.9, C-H in c1ccncc1 (pyridine) 111.9